Geometry, computed (gas phase, Å, at the energy minimum)

OCCCC(O)(O)C(F)(F)F, C5H9F3O3

Rotational constants (GHz): 2.093, 0.712, 0.668

20
OCCCC(O)(O)C(F)(F)F C5H9F3O3
F -2.3284 1.3382 -1.5173
H -0.7987 -1.9369 0.3497
H -0.8779 0.0171 1.4864
F -0.4179 2.0625 -2.1949
H 0.9341 -0.1699 -1.4578
O 0.7325 1.4881 0.3001
O -1.3327 0.5968 0.8543
H 2.1902 -1.3610 0.5583
F -1.3740 2.9815 -0.4970
O 0.8780 -0.7124 2.0260
H -0.7493 -0.6030 -1.7069
C 1.2181 -1.6240 0.9817
H 0.4454 2.2953 0.7422
C -1.1565 1.8140 -1.1123
H 1.3094 -2.6024 1.4487
H 0.4118 -2.4922 -0.7842
C -0.4319 0.8378 -0.1724
C 0.1590 -1.6760 -0.1044
C 0.0039 -0.4098 -0.9435
H 1.1848 0.1563 1.7433

OC[SiH2]OCC1CCC1, C6H14O2Si

Rotational constants (GHz): 2.418, 0.692, 0.605

23
OC[SiH2]OCC1CCC1 C6H14O2Si
H -2.2926 3.4435 1.4253
H 1.8074 0.1840 0.1543
C 0.6104 -1.2584 -1.7354
H 0.2195 2.4409 0.6448
H 2.7450 -1.2793 0.5225
C 2.1328 -1.0107 -1.6496
H -0.3026 -1.3924 1.6876
H 2.5393 -0.1683 -2.2036
C -0.5239 -1.1810 0.6364
Si -1.9825 0.9892 1.2542
H -1.9794 2.9735 -0.2354
H -1.4227 -1.7418 0.3591
H 2.6959 -1.9080 -1.9008
H 0.2492 -2.0146 -2.4289
H -1.8765 0.7578 2.7107
O -0.7654 0.2122 0.4749
C -1.6911 2.7803 0.8035
H -3.3059 0.5104 0.7942
O -0.3222 3.1358 1.0277
H 0.7867 -2.6810 -0.0929
H 0.0700 -0.3271 -1.8968
C 0.6321 -1.6088 -0.2314
C 1.9762 -0.8562 -0.1204

c1ccc(-c2ccc3cc[nH]c3c2)cc1, C14H11N

Rotational constants (GHz): 2.052, 0.311, 0.279

26
c1ccc(-c2ccc3cc[nH]c3c2)cc1 C14H11N
C 0.7748 -3.5737 1.3606
H 0.7469 0.2225 -1.7234
C 2.0271 -1.4182 0.1416
C -0.9656 0.4394 1.2192
H -0.1640 2.5063 -3.0886
C 0.0679 -2.4011 1.1229
C 2.1121 -3.6722 0.9917
C -2.1234 3.4756 -0.7490
N -0.6940 2.6168 -2.2462
H -1.0539 -0.0862 2.1602
C -1.5792 3.6404 -1.9907
C -1.5478 2.2850 -0.1976
H 3.7797 -2.6500 0.1067
H 2.6630 -4.5826 1.1800
C 2.7365 -2.5886 0.3833
H 2.5248 -0.5704 -0.3100
C -1.6925 1.5954 1.0139
H -1.7501 4.4092 -2.7236
H -2.8469 4.1238 -0.2868
C 0.6823 -1.3077 0.5060
C -0.0752 -0.0647 0.2439
C 0.0851 0.6098 -0.9597
H -0.9767 -2.3366 1.3966
H -2.3556 1.9674 1.7828
C -0.6544 1.7735 -1.1624
H 0.2791 -4.4128 1.8285

C#CCn1nnc(NNCO)n1, C5H8N6O

Rotational constants (GHz): 1.422, 0.650, 0.481

20
C#CCn1nnc(NNCO)n1 C5H8N6O
H -1.3908 0.9463 -0.1622
O -2.3327 0.9954 -0.3666
H 2.6898 3.8341 -0.4080
N 2.0832 -1.3665 0.5011
N 1.2587 -2.0888 -0.2195
C 2.2939 1.9764 0.8256
H 2.9576 0.3678 2.0207
C 2.0342 0.7813 1.6231
C 0.1160 -1.3668 -0.2984
C 2.5042 2.9640 0.1720
H -2.2448 -0.0127 -2.1872
H 1.3609 1.0103 2.4465
H -0.9036 -2.7471 -1.3016
N -2.2693 -1.3981 -0.6856
H -2.3970 -1.4394 0.3205
H -3.7539 -0.0875 -1.2465
N 1.4340 -0.2778 0.8343
N -0.9617 -1.7772 -1.0399
C -2.6684 -0.0989 -1.1855
N 0.1896 -0.2149 0.3574

COc1ccc(CC(O)(O)C2CCC2)cc1, C13H18O3

Rotational constants (GHz): 1.675, 0.218, 0.208

34
COc1ccc(CC(O)(O)C2CCC2)cc1 C13H18O3
H -3.9120 -0.0284 -0.2630
H 0.5135 -0.0080 -1.7755
H 2.3941 0.1107 1.7675
O -4.2862 2.0536 1.4602
H 3.9658 -3.5968 -1.0190
H 4.7870 -2.1601 -1.6569
H -1.7457 -0.5990 -1.2514
C -3.0466 0.5652 -0.0124
O 1.8943 0.6364 1.1362
H -0.0270 -0.9993 0.9250
H 4.5818 -1.2506 0.6548
C 1.5242 -0.2353 0.0846
C 3.9170 -2.5144 -1.1064
C 2.7584 -0.7748 -0.6075
H 1.2373 1.4758 -1.1510
C -3.1386 1.6471 0.8550
C 2.6132 -1.8967 -1.6586
H 0.0994 2.6410 0.8312
H 3.3091 0.0737 -1.0157
C -1.9969 2.3968 1.1508
C 3.7069 -1.7005 0.1904
O 0.8145 -1.3350 0.5971
H 2.5894 -1.6096 -2.7076
C 0.6651 0.5894 -0.8761
H -5.3686 0.2823 1.4455
C -0.7804 2.0629 0.5865
H -6.2583 1.7958 1.7189
C -5.4602 1.3294 1.1513
H -2.0907 3.2359 1.8253
H -5.6886 1.3867 0.0856
C -0.6635 0.9777 -0.2918
H 1.7514 -2.5199 -1.4272
H 3.1496 -2.2756 0.9286
C -1.8088 0.2435 -0.5741